**Calculated acidities of N#CC1CCN(O)CC1 (isolated molecules, 298.15 K, machine-learned potential, ±0.5 kcal/mol)**

ion formed: atom | deprotonation enthalpy (kcal/mol)
- N#CC1CCN([O-])CC1: O | 365.6
- N#C[C-]1CCN(O)CC1: C | 371.2